Bond dissociation enthalpies of CS(=O)(=O)C1CNC(=O)C1 (computed, isolated molecules, 298.15 K, from a machine-learned potential, ±0.5 kcal/mol):

bond: radicals formed, bond dissociation enthalpy (kcal/mol)
C-S: C[S](=O)=O + O=C1C[CH]CN1, 69.2
C-S: methyl radical ([CH3]) + O=C1CC([S](=O)=O)CN1, 72.3
C-H: CS(=O)(=O)C1[CH]NC(=O)C1 + hydrogen atom ([H]), 91.5
C-H: CS(=O)(=O)C1[CH]C(=O)NC1 + hydrogen atom ([H]), 95.1
C-H: CS(=O)(=O)[C]1CNC(=O)C1 + hydrogen atom ([H]), 98.0
C-H: [CH2]S(=O)(=O)C1CNC(=O)C1 + hydrogen atom ([H]), 104.6
N-H: CS(=O)(=O)C1C[N]C(=O)C1 + hydrogen atom ([H]), 108.4